Bond dissociation enthalpies, computed (isolated molecules, 298.15 K, machine-learned potential, ±2 kJ/mol):

Clc1ccc(C2CSCS2)cc1

bond: radicals formed; bond dissociation enthalpy (kJ/mol)
C-H: Clc1[c]cc(C2CSCS2)cc1 + hydrogen atom ([H]); 478.5
C-H: Clc1c[c]c(C2CSCS2)cc1 + hydrogen atom ([H]); 469.0
C-Cl: chlorine atom ([Cl]) + [c]1ccc(C2CSCS2)cc1; 406.5
C-C: Clc1cc[c]cc1 + [CH]1CSCS1; 396.2
C-H: Clc1ccc(C2[CH]SCS2)cc1 + hydrogen atom ([H]); 380.3
C-H: Clc1ccc(C2CS[CH]S2)cc1 + hydrogen atom ([H]); 362.6
C-H: Clc1ccc([C]2CSCS2)cc1 + hydrogen atom ([H]); 340.2

NC(=O)C1CSCS1

N-H: [NH]C(=O)C1CSCS1 + hydrogen atom ([H]); 472.7
C-N: amino radical ([NH2]) + O=[C]C1CSCS1; 424.3
C-H: NC(=O)C1[CH]SCS1 + hydrogen atom ([H]); 390.5
C-H: NC(=O)C1CS[CH]S1 + hydrogen atom ([H]); 365.5
C-H: NC(=O)[C]1CSCS1 + hydrogen atom ([H]); 360.9
C-C: N[C]=O + [CH]1CSCS1; 334.3